Computed bond lengths and angles (isolated molecules, atoms numbered as in the SMILES, hydrogens last)

C#C/C=C\CCCO

bond: length (Å)
C1#C2: 1.209
C2-C3: 1.427
C3=C4: 1.342
C4-C5: 1.493
C5-C6: 1.533
C6-C7: 1.520
C7-O8: 1.418

angle: value (degrees)
C1-C2-C3: 178.7
C2-C3-C4: 123.5
C3-C4-C5: 125.3
C4-C5-C6: 112.5
C5-C6-C7: 113.3
C6-C7-O8: 112.5

C#C/C=C/CN

bond: length (Å)
C1#C2: 1.208
C2-C3: 1.426
C3=C4: 1.338
C4-C5: 1.502
C5-N6: 1.451

angle: value (degrees)
C1-C2-C3: 178.6
C2-C3-C4: 123.2
C3-C4-C5: 125.0
C4-C5-N6: 117.8